## Bonds broken and formed, calculated (gas phase, 298.15 K, bond dissociation enthalpies in kcal/mol, machine-learned potential, ±0.4 kcal/mol)

CO[SiH2]Cl + F → CO[SiH2]F + Cl; broken Si-Cl in CO[SiH2]Cl 115.8, F-H in F 136.3; formed Si-F in CO[SiH2]F 160.5, Cl-H in Cl 103.0; ΔH 252.1 - 263.5 = -11.4 kcal/mol